## Calculated conformers (isolated molecules, atoms numbered as in the SMILES, hydrogens last, ±0.1 kcal/mol)

### C#C[C@H](NC(=O)c1ccccc1)OC

| conformer | shape | ΔE (kcal/mol) |
| --- | --- | --- |
| 1 | C2-C3-N4-C5 139°; C3-N4-C5-O6 1°; N4-C5-C7-C8 25°; C2-C3-O13-C14 -169° | 0.00 |
| 2 | C2-C3-N4-C5 135°; C3-N4-C5-O6 1°; N4-C5-C7-C8 157°; C2-C3-O13-C14 -169° | 0.05 |
| 3 | C2-C3-N4-C5 146°; C3-N4-C5-O6 -8°; N4-C5-C7-C8 -28°; C2-C3-O13-C14 -72° | 0.87 |
| 4 | C2-C3-N4-C5 152°; C3-N4-C5-O6 -9°; N4-C5-C7-C8 171°; C2-C3-O13-C14 -73° | 1.04 |
| 5 | C2-C3-N4-C5 142°; C3-N4-C5-O6 2°; N4-C5-C7-C8 -23°; C2-C3-O13-C14 62° | 1.29 |

### C#C[C@H](NC(=O)c1ccccc1)SC

| conformer | shape | ΔE (kcal/mol) |
| --- | --- | --- |
| 1 | C2-C3-N4-C5 137°; C3-N4-C5-O6 -3°; N4-C5-C7-C8 -157°; C2-C3-S13-C14 -175° | 0.00 |
| 2 | C2-C3-N4-C5 133°; C3-N4-C5-O6 -3°; N4-C5-C7-C8 -26°; C2-C3-S13-C14 -175° | 0.12 |
| 3 | C2-C3-N4-C5 131°; C3-N4-C5-O6 -1°; N4-C5-C7-C8 154°; C2-C3-S13-C14 -60° | 1.78 |

### C#CCNC(=O)c1ccccc1

| conformer | shape | ΔE (kcal/mol) |
| --- | --- | --- |
| 1 | C2-C3-N4-C5 -177°; C3-N4-C5-O6 4°; N4-C5-C7-C8 -22° | 0.00 |
| 2 | C2-C3-N4-C5 -115°; C3-N4-C5-O6 -161°; N4-C5-C7-C8 -142° | 4.14 |
| 3 | C2-C3-N4-C5 76°; C3-N4-C5-O6 -146°; N4-C5-C7-C8 43° | 4.59 |
| 4 | C2-C3-N4-C5 -72°; C3-N4-C5-O6 146°; N4-C5-C7-C8 -43° | 4.60 |